**Computed conformers (gas phase, atoms numbered as in the SMILES, hydrogens last, machine-learned potential, ±0.004 eV)**

CC(=O)c1cnn(/C(=N\O)NC(=O)Nc2ccncc2)c1Cl:

| conformer | shape | ΔE (eV) |
| --- | --- | --- |
| 1 | C1-C2-C4-C5 0°; N6-N7-C8-N9 -122°; C8-N9-O10-H27 -178°; N7-C8-N11-C12 -170°; C8-N11-C12-O13 172°; hydrogen bond N14-H···N9 1.92 Å | 0.000 |
| 2 | C1-C2-C4-C5 -179°; N6-N7-C8-N9 45°; C8-N9-O10-H27 -34°; N7-C8-N11-C12 -161°; C8-N11-C12-O13 171°; hydrogen bond O10-H···N6 1.92 Å; hydrogen bond N14-H···N9 1.91 Å | 0.087 |
| 3 | C1-C2-C4-C5 -179°; N6-N7-C8-N9 118°; C8-N9-O10-H27 -179°; N7-C8-N11-C12 -48°; C8-N11-C12-O13 -131°; hydrogen bond N14-H···N6 2.09 Å | 0.087 |
| 4 | C1-C2-C4-C5 -178°; N6-N7-C8-N9 -125°; C8-N9-O10-H27 -180°; N7-C8-N11-C12 49°; C8-N11-C12-O13 5° | 0.131 |

CC(=O)c1cnn(C(N)=O)n1:

| conformer | shape | ΔE (eV) |
| --- | --- | --- |
| 1 | C1-C2-C4-C5 -180°; N6-N7-C8-N9 0°; N7-C8-N9-H16 0° | 0.000 |
| 2 | C1-C2-C4-C5 180°; N6-N7-C8-N9 180°; N7-C8-N9-H16 179° | 0.047 |
| 3 | C1-C2-C4-C5 0°; N6-N7-C8-N9 180°; N7-C8-N9-H16 179° | 0.158 |
| 4 | C1-C2-C4-C5 0°; N6-N7-C8-N9 -1°; N7-C8-N9-H16 179° | 0.212 |

CC(=O)c1cnnc(C(C)=O)c1:

| conformer | shape | ΔE (eV) |
| --- | --- | --- |
| 1 | C1-C2-C4-C5 -180°; N7-C8-C9-C10 0° | 0.000 |
| 2 | C1-C2-C4-C5 0°; N7-C8-C9-C10 0° | 0.031 |
| 3 | C1-C2-C4-C5 1°; N7-C8-C9-C10 -179° | 0.290 |
| 4 | C1-C2-C4-C5 -180°; N7-C8-C9-C10 179° | 0.336 |

CC(=O)c1cnnc(S(=O)(=O)Nc2cccc(C=O)c2)n1:

| conformer | shape | ΔE (eV) |
| --- | --- | --- |
| 1 | C1-C2-C4-C5 -172°; N7-C8-S9-O10 -107°; C8-S9-N12-C13 -57°; S9-N12-C13-C14 -63°; C16-C17-C18-O19 172° | 0.000 |
| 2 | C1-C2-C4-C5 180°; N7-C8-S9-O10 -147°; C8-S9-N12-C13 -63°; S9-N12-C13-C14 -65°; C16-C17-C18-O19 -1° | 0.014 |
| 3 | C1-C2-C4-C5 -179°; N7-C8-S9-O10 -80°; C8-S9-N12-C13 65°; S9-N12-C13-C14 65°; C16-C17-C18-O19 179° | 0.016 |
| 4 | C1-C2-C4-C5 -172°; N7-C8-S9-O10 173°; C8-S9-N12-C13 51°; S9-N12-C13-C14 -161°; C16-C17-C18-O19 171° | 0.019 |
| 5 | C1-C2-C4-C5 -177°; N7-C8-S9-O10 31°; C8-S9-N12-C13 -54°; S9-N12-C13-C14 138°; C16-C17-C18-O19 0° | 0.090 |

CC(=O)c1cnnc2ccncc12:

| conformer | shape | ΔE (eV) |
| --- | --- | --- |
| 1 | C1-C2-C4-C5 18° | 0.000 |
| 2 | C1-C2-C4-C5 -141° | 0.090 |

CC(=O)c1cnnc2nnncc12:

| conformer | shape | ΔE (eV) |
| --- | --- | --- |
| 1 | C1-C2-C4-C5 -9° | 0.000 |
| 2 | C1-C2-C4-C5 -149° | 0.128 |